**Computed isomers (isolated molecules, 298.15 K, ±1 kJ/mol)**

C8H13NO2S:

isomer,ΔH relative to the lowest isomer listed (kJ/mol)
O/N=C/[C@H]1CS[C@@H]2COCC[C@H]12,0.0
O/N=C/[C@H]1CS[C@H]2COCC[C@H]12,4.6
O/N=C\[C@H]1CS[C@H]2COCC[C@H]12,6.8
O/N=C/[C@H]1CS[C@H]2COCC[C@@H]12,7.6

C11H9NO3:

isomer,ΔH relative to the lowest isomer listed (kJ/mol)
CC#C[C@H]1C(=O)NC(=O)[C@@H]1c1ccco1,0.0
CC#C[C@H]1C(=O)NC(=O)[C@H]1c1ccco1,4.7

C14H18N6O2SSi:

isomer,ΔH relative to the lowest isomer listed (kJ/mol)
C[Si](C)(C)C/C(=N\O)c1cncc(/C(=N/O)Sc2nccnn2)c1,0.0
C[Si](C)(C)C/C(=N\O)c1cncc(/C(=N\O)Sc2nccnn2)c1,4.6
C[Si](C)(C)C/C(=N/O)c1cncc(/C(=N/O)Sc2nccnn2)c1,14.2
C[Si](C)(C)C/C(=N/O)c1cncc(/C(=N\O)Sc2nccnn2)c1,16.4